## Bond lengths and angles of CO/C=N\OC(=O)COc1ccccc1 (computed, gas phase, atoms numbered as in the SMILES, hydrogens last)

bond: length (Å)
C1-O2: 1.438
O2-C3: 1.328
C3=N4: 1.279
N4-O5: 1.425
O5-C6: 1.351
C6=O7: 1.194
C6-C8: 1.522
C8-O9: 1.406
O9-C10: 1.366
C10:C11: 1.395
C11:C12: 1.385
C12:C13: 1.394
C13:C14: 1.387
C14:C15: 1.395
C15:C10: 1.391

angle: value (degrees)
C1-O2-C3: 121.9
O2-C3-N4: 135.2
C3-N4-O5: 111.8
N4-O5-C6: 111.6
O5-C6-O7: 126.7
O5-C6-C8: 110.7
O7-C6-C8: 122.6
C6-C8-O9: 115.8
C8-O9-C10: 117.2
O9-C10-C11: 115.3
O9-C10-C15: 124.4
C11-C10-C15: 120.3
C10-C11-C12: 119.9
C11-C12-C13: 120.5